Calculated vibrations (isolated molecules, harmonic)

C#CC[C@H](c1nnns1)[C@H]1CC[C@H]2NCS[C@]21C(C)=O, C13H16N4OS2

Frequencies (harmonic, cm-1): 31, 44, 56, 66, 74, 84, 108, 136, 139, 159, 191, 208, 217, 238, 251, 269, 293, 335, 344, 356, 414, 433, 476, 511, 535, 552, 571, 599, 606, 615, 646, 655, 662, 674, 675, 702, 728, 797, 840, 870, 888, 909, 915, 934, 937, 951, 973, 986, 1002, 1032, 1043, 1048, 1053, 1076, 1101, 1103, 1126, 1149, 1163, 1187, 1219, 1232, 1243, 1270, 1286, 1286, 1307, 1309, 1336, 1344, 1353, 1363, 1375, 1382, 1390, 1425, 1472, 1473, 1485, 1491, 1494, 1501, 1517, 1543, 1752, 2180, 3046, 3047, 3049, 3052, 3070, 3073, 3075, 3086, 3091, 3112, 3124, 3130, 3144, 3167, 3462, 3484
Zero-point energy: 7.685 eV
Entropy at 298.15 K (vibrations below 60 cm^-1 counted as 60): 592.4 J/(mol K)
Rotational constants (GHz): 0.385, 0.298, 0.222

C#CC[C@H](c1nnns1)[C@H]1CC[C@@H]2NCS[C@@]21C(C)=O, C13H16N4OS2

Frequencies (harmonic, cm-1): 35, 56, 60, 77, 82, 89, 106, 132, 160, 163, 179, 182, 218, 236, 246, 258, 282, 330, 357, 365, 372, 464, 490, 529, 545, 551, 566, 576, 601, 640, 652, 655, 665, 666, 701, 726, 731, 768, 805, 825, 852, 897, 919, 931, 953, 958, 962, 975, 999, 1022, 1045, 1045, 1055, 1074, 1096, 1102, 1134, 1140, 1185, 1200, 1216, 1230, 1256, 1266, 1268, 1276, 1286, 1296, 1319, 1327, 1342, 1351, 1372, 1378, 1387, 1387, 1468, 1470, 1483, 1488, 1491, 1494, 1503, 1514, 1751, 2179, 3040, 3051, 3055, 3068, 3072, 3080, 3086, 3097, 3106, 3115, 3128, 3133, 3146, 3163, 3462, 3535
Zero-point energy: 7.676 eV
Entropy at 298.15 K (vibrations below 60 cm^-1 counted as 60): 590.9 J/(mol K)
Rotational constants (GHz): 0.495, 0.238, 0.218

C[C@H](NC(=O)c1ccccc1)C(F)(F)F, C10H10F3NO

Frequencies (harmonic, cm-1): 12, 35, 54, 55, 110, 166, 212, 219, 232, 272, 306, 356, 394, 410, 449, 460, 478, 517, 570, 597, 625, 656, 692, 702, 721, 809, 811, 864, 890, 938, 952, 996, 1013, 1018, 1042, 1050, 1101, 1120, 1143, 1176, 1192, 1197, 1204, 1235, 1280, 1310, 1329, 1353, 1361, 1412, 1423, 1481, 1505, 1509, 1527, 1559, 1630, 1652, 1742, 3054, 3110, 3137, 3152, 3178, 3188, 3198, 3208, 3214, 3648
Zero-point energy: 5.158 eV
Entropy at 298.15 K (vibrations below 60 cm^-1 counted as 60): 491.0 J/(mol K)
Rotational constants (GHz): 1.410, 0.286, 0.268

CC(=O)ONCc1ccccc1, C9H11NO2

Frequencies (harmonic, cm-1): 29, 42, 64, 70, 120, 140, 262, 329, 361, 410, 410, 465, 496, 595, 624, 629, 661, 710, 766, 812, 853, 859, 925, 943, 962, 988, 1006, 1019, 1024, 1045, 1052, 1068, 1096, 1146, 1175, 1199, 1234, 1271, 1303, 1337, 1359, 1372, 1405, 1476, 1484, 1489, 1490, 1512, 1533, 1634, 1654, 1797, 3062, 3065, 3116, 3147, 3169, 3175, 3178, 3188, 3197, 3208, 3407
Zero-point energy: 5.122 eV
Entropy at 298.15 K (vibrations below 60 cm^-1 counted as 60): 445.4 J/(mol K)
Rotational constants (GHz): 1.419, 0.747, 0.650

CS(=O)(=O)C[C@H](C=O)c1ccccc1, C10H12O3S

Frequencies (harmonic, cm-1): 39, 53, 64, 71, 125, 152, 204, 205, 211, 255, 302, 329, 347, 411, 422, 468, 508, 550, 557, 624, 650, 713, 721, 770, 777, 819, 866, 882, 933, 954, 974, 991, 994, 1012, 1019, 1024, 1051, 1098, 1104, 1165, 1176, 1186, 1204, 1225, 1252, 1299, 1336, 1350, 1354, 1374, 1378, 1414, 1446, 1461, 1462, 1490, 1532, 1632, 1651, 1775, 2948, 3054, 3062, 3074, 3131, 3166, 3166, 3180, 3184, 3192, 3201, 3210
Zero-point energy: 5.578 eV
Entropy at 298.15 K (vibrations below 60 cm^-1 counted as 60): 488.7 J/(mol K)
Rotational constants (GHz): 0.826, 0.511, 0.383

O=C(Cc1ccco1)C[C@H](O)[C@H]1CO1, C10H12O4

Frequencies (harmonic, cm-1): 19, 37, 55, 64, 80, 109, 138, 230, 244, 308, 318, 363, 379, 467, 492, 502, 546, 610, 629, 677, 745, 759, 814, 826, 839, 866, 882, 892, 900, 924, 953, 966, 1029, 1054, 1084, 1100, 1116, 1129, 1152, 1160, 1177, 1180, 1195, 1240, 1243, 1272, 1281, 1290, 1326, 1348, 1390, 1409, 1425, 1439, 1452, 1496, 1540, 1548, 1642, 1755, 3013, 3033, 3048, 3085, 3119, 3132, 3137, 3216, 3258, 3270, 3294, 3782
Zero-point energy: 5.672 eV
Entropy at 298.15 K (vibrations below 60 cm^-1 counted as 60): 489.0 J/(mol K)
Rotational constants (GHz): 1.131, 0.377, 0.317